Conformers, computed (gas phase, atoms numbered as in the SMILES, hydrogens last, from a machine-learned potential, ±0.4 kJ/mol)

**C/C(CCO)=N/O**

conformer,shape,relative energy (kJ/mol)
1,C1-C2-C3-C4 93°; C2-C3-C4-O5 72°; C3-C4-O5-H15 -18°; C2-N6-O7-H16 -179°; hydrogen bond O5-H···O7 1.97 Å,0.0
2,C1-C2-C3-C4 -98°; C2-C3-C4-O5 63°; C3-C4-O5-H15 -174°; C2-N6-O7-H16 178°,1.6
3,C1-C2-C3-C4 96°; C2-C3-C4-O5 -177°; C3-C4-O5-H15 -68°; C2-N6-O7-H16 -178°,3.9
4,C1-C2-C3-C4 97°; C2-C3-C4-O5 -63°; C3-C4-O5-H15 -70°; C2-N6-O7-H16 -178°,4.6
5,C1-C2-C3-C4 97°; C2-C3-C4-O5 -175°; C3-C4-O5-H15 -174°; C2-N6-O7-H16 -177°,5.3

16
C/C(CCO)=N/O conformer 1, 0.0 kJ/mol
C 1.874 0.651 -0.524
C 0.790 -0.079 0.201
C -0.477 0.658 0.535
C -1.547 0.491 -0.542
O -2.121 -0.799 -0.565
N 1.023 -1.307 0.468
O -0.081 -1.910 1.126
H 2.706 -0.014 -0.737
H 2.225 1.492 0.074
H 1.490 1.055 -1.462
H -0.240 1.719 0.625
H -0.875 0.314 1.489
H -2.349 1.206 -0.357
H -1.117 0.725 -1.522
H -1.542 -1.400 -0.087
H 0.242 -2.800 1.279

16
C/C(CCO)=N/O conformer 2, 1.6 kJ/mol
C 0.279 -1.333 -1.466
C -0.469 -0.660 -0.363
C -0.437 0.838 -0.255
C 0.583 1.310 0.764
O 1.870 0.911 0.302
N -1.097 -1.420 0.451
O -1.750 -0.668 1.456
H 1.331 -1.054 -1.410
H -0.100 -1.001 -2.433
H 0.178 -2.412 -1.391
H -0.185 1.264 -1.226
H -1.419 1.202 0.044
H 0.363 0.864 1.735
H 0.529 2.397 0.855
H 2.513 1.121 0.979
H -2.189 -1.358 1.957

16
C/C(CCO)=N/O conformer 3, 3.9 kJ/mol
C 1.710 0.533 -1.156
C 0.587 0.706 -0.185
C -0.693 -0.045 -0.403
C -0.711 -1.335 0.415
O -1.885 -2.093 0.181
N 0.806 1.478 0.811
O -0.317 1.546 1.663
H 2.585 1.087 -0.830
H 1.409 0.879 -2.145
H 1.968 -0.523 -1.247
H -0.797 -0.297 -1.458
H -1.537 0.577 -0.107
H 0.118 -1.976 0.119
H -0.595 -1.098 1.474
H -2.629 -1.605 0.538
H -0.020 2.168 2.329

16
C/C(CCO)=N/O conformer 4, 4.6 kJ/mol
C 1.132 0.921 -1.315
C 0.681 0.536 0.056
C -0.784 0.380 0.342
C -1.228 -1.077 0.264
O -1.058 -1.630 -1.033
N 1.600 0.336 0.923
O 1.053 -0.043 2.170
H 0.697 1.880 -1.600
H 0.791 0.175 -2.032
H 2.215 0.993 -1.352
H -1.357 0.972 -0.375
H -0.999 0.754 1.343
H -2.268 -1.161 0.586
H -0.616 -1.680 0.930
H -1.702 -1.226 -1.616
H 1.842 -0.129 2.708

**C/C(CCO)=N\O**

conformer,shape,relative energy (kJ/mol)
1,C1-C2-C3-C4 -177°; C2-C3-C4-O5 -64°; C3-C4-O5-H15 65°; C2-N6-O7-H16 180°; hydrogen bond O5-H···N6 2.16 Å,0.0
2,C1-C2-C3-C4 79°; C2-C3-C4-O5 67°; C3-C4-O5-H15 -35°; C2-N6-O7-H16 177°,6.7
3,C1-C2-C3-C4 180°; C2-C3-C4-O5 180°; C3-C4-O5-H15 179°; C2-N6-O7-H16 180°,10.2
4,C1-C2-C3-C4 -76°; C2-C3-C4-O5 64°; C3-C4-O5-H15 -179°; C2-N6-O7-H16 -178°,11.0
5,C1-C2-C3-C4 70°; C2-C3-C4-O5 -174°; C3-C4-O5-H15 -64°; C2-N6-O7-H16 179°,11.4

16
C/C(CCO)=N\O conformer 1, 0.0 kJ/mol
C -1.560 1.027 0.778
C -0.469 0.144 0.260
C 0.426 0.646 -0.835
C 1.450 -0.356 -1.338
O 2.386 -0.724 -0.345
N -0.244 -1.030 0.713
O -1.156 -1.365 1.730
H -2.527 0.542 0.657
H -1.566 1.978 0.253
H -1.426 1.204 1.844
H 0.937 1.543 -0.472
H -0.208 0.968 -1.667
H 2.023 0.092 -2.147
H 0.936 -1.236 -1.734
H 1.876 -1.180 0.332
H -0.878 -2.252 1.969

16
C/C(CCO)=N\O conformer 2, 6.7 kJ/mol
C -0.162 -1.460 0.906
C -0.355 -0.019 0.550
C 0.827 0.869 0.302
C 1.369 0.634 -1.105
O 0.453 1.057 -2.095
N -1.504 0.511 0.354
O -2.530 -0.436 0.532
H -0.571 -2.102 0.127
H 0.893 -1.685 1.038
H -0.700 -1.693 1.823
H 0.530 1.912 0.396
H 1.607 0.655 1.034
H 2.279 1.212 -1.253
H 1.618 -0.425 -1.238
H -0.436 0.877 -1.771
H -3.318 0.093 0.399

16
C/C(CCO)=N\O conformer 3, 10.2 kJ/mol
C 1.164 -1.148 -1.348
C 0.358 -0.564 -0.230
C -0.177 0.827 -0.367
C -0.977 1.319 0.816
O -1.388 2.645 0.500
N 0.096 -1.190 0.853
O 0.665 -2.479 0.836
H 2.159 -1.417 -0.995
H 1.252 -0.439 -2.167
H 0.698 -2.063 -1.710
H -0.798 0.878 -1.265
H 0.660 1.509 -0.542
H -0.363 1.302 1.718
H -1.838 0.669 0.983
H -1.910 2.979 1.230
H 0.396 -2.827 1.688

16
C/C(CCO)=N\O conformer 4, 11.0 kJ/mol
C -0.417 1.593 0.033
C -0.729 0.149 -0.202
C -0.223 -0.917 0.726
C 1.250 -1.224 0.532
O 2.000 -0.063 0.868
N -1.422 -0.276 -1.189
O -1.819 0.789 -2.022
H 0.284 1.952 -0.720
H 0.032 1.733 1.011
H -1.323 2.189 -0.058
H -0.789 -1.830 0.546
H -0.382 -0.609 1.761
H 1.426 -1.510 -0.508
H 1.531 -2.062 1.175
H 2.929 -0.252 0.729
H -2.349 0.337 -2.681

**C/C(CN)=N/O**

conformer,shape,relative energy (kJ/mol)
1,C1-C2-C3-N4 108°; C2-C3-N4-H12 58°; C2-N5-O6-H14 -178°,0.0
2,C1-C2-C3-N4 -1°; C2-C3-N4-H12 -75°; C2-N5-O6-H14 180°,2.6
3,C1-C2-C3-N4 133°; C2-C3-N4-H12 -64°; C2-N5-O6-H14 23°; hydrogen bond O6-H···N4 1.84 Å,11.6

14
C/C(CN)=N/O conformer 1, 0.0 kJ/mol
C 1.634 0.630 0.589
C 0.514 -0.024 -0.152
C -0.617 -0.667 0.613
N -1.880 0.068 0.561
N 0.565 0.026 -1.429
O -0.558 -0.615 -2.003
H 2.149 -0.101 1.214
H 1.245 1.404 1.252
H 2.344 1.075 -0.102
H -0.323 -0.774 1.657
H -0.790 -1.665 0.215
H -2.154 0.174 -0.407
H -1.754 1.000 0.933
H -0.374 -0.532 -2.940

14
C/C(CN)=N/O conformer 2, 2.6 kJ/mol
C -0.130 -1.187 -1.189
C 0.318 -0.494 0.056
C -0.282 0.822 0.475
N -1.286 1.290 -0.477
N 1.227 -1.079 0.739
O 1.545 -0.325 1.892
H -1.203 -1.367 -1.154
H 0.404 -2.127 -1.291
H 0.061 -0.571 -2.067
H -0.763 0.673 1.443
H 0.537 1.525 0.653
H -0.844 1.653 -1.310
H -1.803 2.057 -0.072
H 2.218 -0.870 2.303

14
C/C(CN)=N/O conformer 3, 11.6 kJ/mol
C 0.749 -1.721 -0.497
C 0.275 -0.539 0.289
C 0.193 0.797 -0.407
N -1.087 1.461 -0.134
N 0.012 -0.737 1.528
O -0.399 0.371 2.259
H 1.730 -1.522 -0.932
H 0.067 -1.939 -1.321
H 0.816 -2.591 0.149
H 0.389 0.658 -1.473
H 0.984 1.436 -0.008
H -1.854 0.928 -0.522
H -1.111 2.380 -0.551
H -0.762 1.018 1.621

**C/C(CN)=N\O**

conformer,shape,relative energy (kJ/mol)
1,C1-C2-C3-N4 180°; C2-C3-N4-H12 57°; C2-N5-O6-H14 -180°,0.0
2,C1-C2-C3-N4 60°; C2-C3-N4-H12 70°; C2-N5-O6-H14 -180°,0.4
3,C1-C2-C3-N4 65°; C2-C3-N4-H12 57°; C2-N5-O6-H14 179°,1.9
4,C1-C2-C3-N4 59°; C2-C3-N4-H12 174°; C2-N5-O6-H14 180°,8.8

14
C/C(CN)=N\O conformer 1, 0.0 kJ/mol
C 1.195 -1.153 -0.319
C 0.082 -0.211 0.015
C 0.196 1.226 -0.426
N -0.897 2.118 -0.093
N -0.970 -0.549 0.654
O -0.929 -1.917 0.995
H 1.979 -0.639 -0.871
H 0.820 -1.983 -0.917
H 1.616 -1.580 0.589
H 0.337 1.230 -1.510
H 1.122 1.629 -0.009
H -1.036 2.113 0.910
H -1.756 1.746 -0.477
H -1.761 -2.030 1.459

14
C/C(CN)=N\O conformer 2, 0.4 kJ/mol
C -0.122 -0.991 -1.109
C -0.302 -0.236 0.168
C 0.880 0.383 0.851
N 1.502 1.362 -0.040
N -1.427 -0.062 0.750
O -2.464 -0.688 0.032
H 0.911 -0.928 -1.437
H -0.769 -0.583 -1.883
H -0.408 -2.033 -0.971
H 1.617 -0.398 1.047
H 0.549 0.786 1.810
H 0.896 2.166 -0.142
H 2.368 1.696 0.358
H -3.231 -0.476 0.567

14
C/C(CN)=N\O conformer 3, 1.9 kJ/mol
C -1.369 0.166 0.299
C 0.122 0.286 0.283
C 0.979 -0.946 0.195
N 0.834 -1.691 -1.053
N 0.745 1.401 0.309
O -0.160 2.480 0.352
H -1.804 0.646 -0.576
H -1.775 0.675 1.172
H -1.674 -0.878 0.321
H 0.730 -1.619 1.017
H 2.020 -0.653 0.311
H 1.037 -1.087 -1.839
H -0.117 -2.017 -1.169
H 0.431 3.235 0.379

14
C/C(CN)=N\O conformer 4, 8.8 kJ/mol
C -1.033 -0.965 -0.074
C 0.059 -0.081 0.442
C 1.116 0.424 -0.492
N 0.504 1.195 -1.577
N 0.165 0.288 1.660
O -0.877 -0.249 2.441
H -0.793 -1.337 -1.068
H -1.971 -0.413 -0.125
H -1.187 -1.806 0.597
H 1.702 -0.433 -0.847
H 1.780 1.077 0.069
H 1.226 1.618 -2.144
H -0.021 0.587 -2.192
H -0.670 0.096 3.311